**Conformers (calculated, gas phase, atoms numbered as in the SMILES, hydrogens last, from a machine-learned potential, ±0.1 kcal/mol)**

**CC(=O)N[C@]1(O)CC[C@H]2[C@H](C1)[C@@H]2/N=N/c1ccno1**

conformer	shape	ΔE (kcal/mol)
1	C1-C2-N4-C5 173°; C2-N4-C5-O6 -52°; N4-C5-O6-H24 59°; C10-C12-N13-N14 144°; N13-N14-C15-C16 0°; hydrogen bond O6-H···O3 2.05 Å	0.00
2	C1-C2-N4-C5 -172°; C2-N4-C5-O6 178°; N4-C5-O6-H24 78°; C10-C12-N13-N14 144°; N13-N14-C15-C16 -3°	2.14

**CC(=O)N[C@]1(O)CC[C@H]2[C@@H](C1)[C@@H]2/N=N/c1ccno1**

conformer	shape	ΔE (kcal/mol)
1	C1-C2-N4-C5 175°; C2-N4-C5-O6 -48°; N4-C5-O6-H24 55°; C10-C12-N13-N14 148°; N13-N14-C15-C16 1°; hydrogen bond O6-H···O3 1.99 Å	0.00
2	C1-C2-N4-C5 -176°; C2-N4-C5-O6 48°; N4-C5-O6-H24 -55°; C10-C12-N13-N14 146°; N13-N14-C15-C16 -1°; hydrogen bond O6-H···O3 1.98 Å	0.06
3	C1-C2-N4-C5 179°; C2-N4-C5-O6 -49°; N4-C5-O6-H24 55°; C10-C12-N13-N14 146°; N13-N14-C15-C16 178°; hydrogen bond O6-H···O3 2.00 Å	0.68
4	C1-C2-N4-C5 172°; C2-N4-C5-O6 -49°; N4-C5-O6-H24 57°; C10-C12-N13-N14 148°; N13-N14-C15-C16 3°; hydrogen bond O6-H···O3 2.04 Å	1.49

**CC(C)(C)[C@H]1O[C@H]2OC[C@H](B(O)O)[C@H]21**

conformer	shape	ΔE (kcal/mol)
1	C1-C2-C5-O6 -48°; C9-C10-B11-O12 -161°; C10-B11-O12-H29 2°; C10-B11-O13-H30 177°	0.00
2	C1-C2-C5-O6 69°; C9-C10-B11-O12 -84°; C10-B11-O12-H29 177°; C10-B11-O13-H30 3°	4.21
3	C1-C2-C5-O6 70°; C9-C10-B11-O12 -29°; C10-B11-O12-H29 -176°; C10-B11-O13-H30 -3°	4.24
4	C1-C2-C5-O6 -55°; C9-C10-B11-O12 148°; C10-B11-O12-H29 178°; C10-B11-O13-H30 -177°	5.85
5	C1-C2-C5-O6 70°; C9-C10-B11-O12 -48°; C10-B11-O12-H29 -178°; C10-B11-O13-H30 178°	6.48

**CC(C)(C)[C@H]1O[C@H]2OC[C@@H](B(O)O)[C@H]21**

conformer	shape	ΔE (kcal/mol)
1	C1-C2-C5-O6 64°; C9-C10-B11-O12 175°; C10-B11-O12-H29 -4°; C10-B11-O13-H30 -175°	0.00
2	C1-C2-C5-O6 -56°; C9-C10-B11-O12 171°; C10-B11-O12-H29 175°; C10-B11-O13-H30 -176°	2.26
3	C1-C2-C5-O6 63°; C9-C10-B11-O12 -11°; C10-B11-O12-H29 5°; C10-B11-O13-H30 -4°	2.59

**N#C[C@H]1[C@H](OCCO)[C@H](S(N)(=O)=O)C[C@@H]1C#Cc1cn[nH]c1**

conformer	shape	ΔE (kcal/mol)
1	C3-C4-O5-C6 106°; C4-O5-C6-C7 157°; O5-C6-C7-O8 -59°; C6-C7-O8-H29 73°; C4-C9-S10-N11 42°; hydrogen bond O8-H···O13 2.06 Å; hydrogen bond N11-H···O8 2.05 Å	0.00
2	C3-C4-O5-C6 96°; C4-O5-C6-C7 78°; O5-C6-C7-O8 57°; C6-C7-O8-H29 -105°; C4-C9-S10-N11 -71°; hydrogen bond O8-H···O13 2.01 Å; hydrogen bond N11-H···O5 2.28 Å	0.37
3	C3-C4-O5-C6 104°; C4-O5-C6-C7 153°; O5-C6-C7-O8 -59°; C6-C7-O8-H29 73°; C4-C9-S10-N11 40°; hydrogen bond O8-H···O12 2.02 Å; hydrogen bond N11-H···O8 2.09 Å	0.55
4	C3-C4-O5-C6 111°; C4-O5-C6-C7 83°; O5-C6-C7-O8 66°; C6-C7-O8-H29 -74°; C4-C9-S10-N11 -50°; hydrogen bond O8-H···O13 1.90 Å	0.82
5	C3-C4-O5-C6 109°; C4-O5-C6-C7 175°; O5-C6-C7-O8 -65°; C6-C7-O8-H29 178°; C4-C9-S10-N11 -78°; hydrogen bond N11-H···O8 2.04 Å	3.02

**N#C[C@H]1[C@H](OCCO)[C@@H](S(N)(=O)=O)C[C@H]1C#Cc1cn[nH]c1**

conformer	shape	ΔE (kcal/mol)
1	C3-C4-O5-C6 90°; C4-O5-C6-C7 92°; O5-C6-C7-O8 -66°; C6-C7-O8-H29 85°; C4-C9-S10-N11 59°; hydrogen bond O8-H···O12 1.96 Å	0.00
2	C3-C4-O5-C6 94°; C4-O5-C6-C7 117°; O5-C6-C7-O8 -63°; C6-C7-O8-H29 -62°; C4-C9-S10-N11 -76°; hydrogen bond N11-H···O8 1.92 Å	0.75
3	C3-C4-O5-C6 91°; C4-O5-C6-C7 104°; O5-C6-C7-O8 -68°; C6-C7-O8-H29 81°; C4-C9-S10-N11 -172°; hydrogen bond O8-H···O13 1.95 Å	1.32
4	C3-C4-O5-C6 158°; C4-O5-C6-C7 115°; O5-C6-C7-O8 -66°; C6-C7-O8-H29 -51°; C4-C9-S10-N11 179°; hydrogen bond O8-H···O12 2.00 Å	1.58
5	C3-C4-O5-C6 85°; C4-O5-C6-C7 -174°; O5-C6-C7-O8 63°; C6-C7-O8-H29 -60°; C4-C9-S10-N11 62°	1.98